Conformers (computed, isolated molecules, atoms numbered as in the SMILES, hydrogens last, from a machine-learned potential, ±0.4 kJ/mol)

**O=C(c1ccccc1)c1ccc(NO)cc1**

conformer: shape | energy above the lowest (kJ/mol)
- 1: O1-C2-C3-C4 -146°; O1-C2-C9-C10 -152°; C11-C12-N13-O14 25°; C12-N13-O14-H25 -122° | 0.00
- 2: O1-C2-C3-C4 -144°; O1-C2-C9-C10 23°; C11-C12-N13-O14 158°; C12-N13-O14-H25 123° | 0.03
- 3: O1-C2-C3-C4 -147°; O1-C2-C9-C10 -150°; C11-C12-N13-O14 157°; C12-N13-O14-H25 122° | 0.69

**COc1ccc(CP(C)(C)=O)cc1**

- 1: C1-O2-C3-C4 0°; C5-C6-C7-P8 63°; C6-C7-P8-C9 169° | 0.00
- 2: C1-O2-C3-C4 -180°; C5-C6-C7-P8 -90°; C6-C7-P8-C9 54° | 0.47

**NNc1nccc2c(NC(=O)Nc3nncc4[nH]cnc34)[nH]cc12**

- 1: H25-N1-N2-C3 -93°; N1-N2-C3-N4 14°; C7-C8-N9-C10 180°; C8-N9-C10-O11 0°; N9-C10-N12-C13 2°; hydrogen bond N9-H···N20 1.79 Å; hydrogen bond N22-H···O11 1.99 Å | 0.00
- 2: H25-N1-N2-C3 -90°; N1-N2-C3-N4 14°; C7-C8-N9-C10 -178°; C8-N9-C10-O11 -2°; N9-C10-N12-C13 -19°; hydrogen bond N9-H···N20 1.80 Å; hydrogen bond N22-H···O11 1.99 Å | 0.13
- 3: H25-N1-N2-C3 -92°; N1-N2-C3-N4 152°; C7-C8-N9-C10 180°; C8-N9-C10-O11 0°; N9-C10-N12-C13 -2°; hydrogen bond N9-H···N20 1.79 Å; hydrogen bond N22-H···O11 2.00 Å | 11.15